Calculated bond lengths and angles (gas phase, atoms numbered as in the SMILES, hydrogens last)

**C=C[C@H](S/C=C\[C@@H]1CO1)[Si](C)(C)C**

bond	length (Å)
C1=C2	1.334
C2-C3	1.492
C3-S4	1.814
S4-C5	1.752
C5=C6	1.337
C6-C7	1.470
C7-C8	1.466
C8-O9	1.425
C3-Si10	1.905
Si10-C11	1.864
Si10-C12	1.864
Si10-C13	1.864
O9-C7	1.437

angle	value (degrees)
C1-C2-C3	124.3
C2-C3-S4	111.8
C2-C3-Si10	111.4
S4-C3-Si10	108.8
C3-S4-C5	100.4
S4-C5-C6	124.4
C5-C6-C7	124.5
C6-C7-C8	121.0
C6-C7-O9	115.5
C8-C7-O9	58.8
C7-C8-O9	59.6
C8-O9-C7	61.6
C3-Si10-C11	108.9
C3-Si10-C12	106.7

**CCOc1cc(OC(F)(F)F)ccc1O[C@H](C)OC(F)(F)F**

bond	length (Å)
C1-C2	1.507
C2-O3	1.426
O3-C4	1.354
C4:C5	1.390
C5:C6	1.390
C6-O7	1.401
O7-C8	1.347
C8-F9	1.320
C8-F10	1.335
C8-F11	1.332
C6:C12	1.379
C12:C13	1.393
C13:C14	1.381
C14-O15	1.378
O15-C16	1.394
C16-C17	1.500
C16-O18	1.447
O18-C19	1.336
C19-F20	1.320
C19-F21	1.342
C19-F22	1.339
C14:C4	1.404

angle	value (degrees)
C1-C2-O3	107.2
C2-O3-C4	117.2
O3-C4-C5	124.6
O3-C4-C14	116.3
C5-C4-C14	119.1
C4-C5-C6	118.9
C5-C6-O7	117.9
C5-C6-C12	122.7
O7-C6-C12	119.3
C6-O7-C8	115.9
O7-C8-F9	107.7
O7-C8-F10	112.5
O7-C8-F11	112.6
F9-C8-F10	108.4

**C=C[C@H](S/C=C/N(C)C)C(=O)O**

bond	length (Å)
C1=C2	1.332
C2-C3	1.490
C3-S4	1.845
S4-C5	1.749
C5=C6	1.349
C6-N7	1.370
N7-C8	1.449
N7-C9	1.446
C3-C10	1.505
C10=O11	1.205
C10-O12	1.347

angle	value (degrees)
C1-C2-C3	123.2
C2-C3-S4	112.4
C2-C3-C10	112.3
S4-C3-C10	106.9
C3-S4-C5	101.9
S4-C5-C6	119.5
C5-C6-N7	126.5
C6-N7-C8	116.8
C6-N7-C9	117.5
C8-N7-C9	115.2
C3-C10-O11	125.1
C3-C10-O12	112.0
O11-C10-O12	122.9

**C=C[C@H](S/C=C\N(C)C)C(=O)O**

bond	length (Å)
C1=C2	1.331
C2-C3	1.491
C3-S4	1.844
S4-C5	1.751
C5=C6	1.354
C6-N7	1.366
N7-C8	1.450
N7-C9	1.451
C3-C10	1.505
C10=O11	1.202
C10-O12	1.351

angle	value (degrees)
C1-C2-C3	123.0
C2-C3-S4	112.3
C2-C3-C10	112.0
S4-C3-C10	108.2
C3-S4-C5	101.9
S4-C5-C6	128.9
C5-C6-N7	133.5
C6-N7-C8	121.8
C6-N7-C9	116.1
C8-N7-C9	114.0
C3-C10-O11	125.3
C3-C10-O12	112.0
O11-C10-O12	122.7